## Calculated reaction thermochemistry (isolated molecules, 298.15 K, machine-learned potential, ±0.03 eV)

reaction: type | heat of reaction (eV) | ΔG (eV)
FC1CSc2nocc21 + hydrogen peroxide, OO = O=S1CC(F)c2conc21 + water, O: oxidation of the sulfur atom with hydrogen peroxide | -1.858 | -1.808
FC1CSc2nocc21 + chlorine, ClCl = FC1c2conc2SC1Cl + hydrogen chloride, Cl: chlorination of a saturated carbon | -1.140 | -1.116
O=[N+]([O-])C1CCC([N+](=O)[O-])C1 + chlorine, ClCl = O=[N+]([O-])C1CCC(Cl)([N+](=O)[O-])C1 + hydrogen chloride, Cl: chlorination of a saturated carbon | -1.066 | -1.029
O=[N+]([O-])C1CCC([N+](=O)[O-])C1 + chlorine, ClCl = O=[N+]([O-])C1CC(Cl)C([N+](=O)[O-])C1 + hydrogen chloride, Cl: chlorination of a saturated carbon | -1.136 | -1.109